Calculated conformers (isolated molecules, atoms numbered as in the SMILES, hydrogens last, machine-learned potential, ±0.4 kJ/mol)

C1C[C@H]2COCO[C@H]2C1

conformer,shape,relative energy (kJ/mol)
1,C2 on C3 axial; C9 on C8 equatorial,0.00
2,C2 on C3 equatorial; C9 on C8 axial,13.40
3,differs in other angles,15.68

C1C[C@H]2COCO[C@@H]2O1

conformer,shape,relative energy (kJ/mol)
1,C2 on C3 equatorial; O9 on C8 equatorial,0.00
2,differs in other angles,18.50

C1C[C@H]2COCSC[C@H]2C1

conformer,shape,relative energy (kJ/mol)
1,differs in other angles,0.00
2,differs in other angles,1.45
3,differs in other angles,7.82
4,differs in other angles,7.95
5,differs in other angles,13.19